# Bonds broken and formed, calculated (isolated molecules, 298.15 K, bond dissociation enthalpies in kJ/mol, ±2 kJ/mol)

CC(C#N)CCN + O -> NO + CCC(C)C#N
Broken: N-C in CC(C#N)CCN 362.2, O-H in O 496.4
Formed: N-O in NO 265.9, C-H in CCC(C)C#N 426.2
ΔH = 858.6 - 692.1 = 166.5 kJ/mol

CC(=O)Oc1ncc(N)cn1 + Cl -> CC(=O)Oc1ncc(Cl)cn1 + N
Broken: C-N in CC(=O)Oc1ncc(N)cn1 442.4, Cl-H in Cl 431.1
Formed: C-Cl in CC(=O)Oc1ncc(Cl)cn1 406.5, N-H in N 448.6
ΔH = 873.5 - 855.1 = 18.4 kJ/mol